**Computed enthalpies of homolysis (isolated molecules, 298.15 K, ±2 kJ/mol)**

**O=C1CC([N+](=O)[O-])CN1C(F)(F)F**

bond: radicals formed; enthalpy of homolysis (kJ/mol)
C-N: O=C1C[CH]CN1C(F)(F)F + O=[N+][O-]; 238
C-H: O=C1CC([N+](=O)[O-])[CH]N1C(F)(F)F + hydrogen atom ([H]); 392
C-H: O=C1C[C]([N+](=O)[O-])CN1C(F)(F)F + hydrogen atom ([H]); 395
C-H: O=C1[CH]C([N+](=O)[O-])CN1C(F)(F)F + hydrogen atom ([H]); 408
C-N: O=C1CC([N+](=O)[O-])C[N]1 + F[C](F)F; 419
C-F: O=C1CC([N+](=O)[O-])CN1[C](F)F + fluorine atom ([F]); 524

**C=Cc1cccc2ccc(SC)cc12**

C-S: C=Cc1cccc2ccc([S])cc12 + methyl radical ([CH3]); 280
C-S: C=Cc1cccc2cc[c]cc12 + C[S]; 365
C-H: [CH2]Sc1ccc2cccc(C=C)c2c1 + hydrogen atom ([H]); 394
C-H: C=[C]c1cccc2ccc(SC)cc12 + hydrogen atom ([H]); 414
C-H: C=Cc1cccc2ccc(SC)[c]c12 + hydrogen atom ([H]); 466
C-H: [CH]=Cc1cccc2ccc(SC)cc12 + hydrogen atom ([H]); 467
C-H: C=Cc1[c]ccc2ccc(SC)cc12 + hydrogen atom ([H]); 471
C-H: C=Cc1c[c]cc2ccc(SC)cc12 + hydrogen atom ([H]); 472
C-H: C=Cc1cccc2[c]cc(SC)cc12 + hydrogen atom ([H]); 473
C-H: C=Cc1cc[c]c2ccc(SC)cc12 + hydrogen atom ([H]); 474
C-H: C=Cc1cccc2c[c]c(SC)cc12 + hydrogen atom ([H]); 474
C-C: vinyl radical ([CH]=C) + CSc1ccc2ccc[c]c2c1; 481

**CSc1nc(OC(C)=O)co1**

C-S: methyl radical ([CH3]) + CC(=O)Oc1coc([S])n1; 283
C-O: CSc1nc([O])co1 + acetyl radical (C[C]=O); 288
C-S: C[S] + CC(=O)Oc1co[c]n1; 395
C-H: [CH2]Sc1nc(OC(C)=O)co1 + hydrogen atom ([H]); 402
C-C: CSc1nc(O[C]=O)co1 + methyl radical ([CH3]); 402
C-H: [CH2]C(=O)Oc1coc(SC)n1 + hydrogen atom ([H]); 411
C-O: CSc1n[c]co1 + CC([O])=O; 445
C-H: CSc1nc(OC(C)=O)[c]o1 + hydrogen atom ([H]); 516

**CSC(O)CC(C)=O**

C-S: C[S] + CC(=O)C[CH]O; 291
C-S: methyl radical ([CH3]) + CC(=O)CC(O)[S]; 312
C-C: CS[CH]O + [CH2]C(C)=O; 334
C-C: [CH2]C(O)SC + acetyl radical (C[C]=O); 353
C-C: CSC(O)C[C]=O + methyl radical ([CH3]); 360
C-H: CS[C](O)CC(C)=O + hydrogen atom ([H]); 379
C-O: CS[CH]CC(C)=O + hydroxyl radical ([OH]); 381
C-H: CSC(O)[CH]C(C)=O + hydrogen atom ([H]); 388
C-H: [CH2]SC(O)CC(C)=O + hydrogen atom ([H]); 396
C-H: [CH2]C(=O)CC(O)SC + hydrogen atom ([H]); 403
O-H: CSC([O])CC(C)=O + hydrogen atom ([H]); 437